# Conformers of NC[C@@H]1C[C@@H](Br)C[C@@H]2OCC[C@@H]12, calculated (gas phase, atoms numbered as in the SMILES, hydrogens last, machine-learned potential, ±0.4 kJ/mol)

{"conformer": "1", "shape": "H13-N1-C2-C3 76°; N1-C2-C3-C4 64°; C2 on C3 equatorial; Br6 on C5 axial; O9 on C8 equatorial; C11 on C12 equatorial", "relative_energy_kj_per_mol": 0.0}
{"conformer": "2", "shape": "H13-N1-C2-C3 176°; N1-C2-C3-C4 -60°; C2 on C3 equatorial; Br6 on C5 axial; O9 on C8 equatorial; C11 on C12 equatorial", "relative_energy_kj_per_mol": 0.2}
{"conformer": "3", "shape": "H13-N1-C2-C3 66°; N1-C2-C3-C4 -170°; C2 on C3 equatorial; Br6 on C5 axial; O9 on C8 equatorial; C11 on C12 equatorial", "relative_energy_kj_per_mol": 2.4}
{"conformer": "4", "shape": "H13-N1-C2-C3 -61°; N1-C2-C3-C4 64°; C2 on C3 equatorial; Br6 on C5 axial; O9 on C8 equatorial; C11 on C12 equatorial", "relative_energy_kj_per_mol": 3.0}
{"conformer": "5", "shape": "H13-N1-C2-C3 165°; N1-C2-C3-C4 58°", "relative_energy_kj_per_mol": 22.1}